Conformers, computed (isolated molecules, atoms numbered as in the SMILES, hydrogens last, machine-learned potential, ±0.004 eV)

CC(=O)[C@@H](Cl)CO:

{"conformer": "1", "shape": "C1-C2-C4-Cl5 54°; C2-C4-C6-O7 65°; C4-C6-O7-H14 -71°; hydrogen bond O7-H···O3 2.15 Å", "energy_above_the_lowest_ev": 0.000}
{"conformer": "2", "shape": "C1-C2-C4-Cl5 -21°; C2-C4-C6-O7 -63°; C4-C6-O7-H14 -67°", "energy_above_the_lowest_ev": 0.054}
{"conformer": "3", "shape": "C1-C2-C4-Cl5 50°; C2-C4-C6-O7 -58°; C4-C6-O7-H14 68°; hydrogen bond O7-H···O3 2.18 Å", "energy_above_the_lowest_ev": 0.064}
{"conformer": "4", "shape": "C1-C2-C4-Cl5 63°; C2-C4-C6-O7 176°; C4-C6-O7-H14 64°", "energy_above_the_lowest_ev": 0.081}
{"conformer": "5", "shape": "C1-C2-C4-Cl5 -176°; C2-C4-C6-O7 -53°; C4-C6-O7-H14 -59°", "energy_above_the_lowest_ev": 0.119}

CC(C)OB(O)c1ccnc(O[C@@H]2c3[nH]nnc3NC[C@H]2C)n1:

{"conformer": "1", "shape": "C1-C2-O4-B5 131°; C2-O4-B5-O6 0°; O4-B5-O6-H31 -180°; O4-B5-C7-C8 -2°; N10-C11-O12-C13 11°; hydrogen bond O6-H···N23 2.24 Å; hydrogen bond N15-H···N10 2.29 Å", "energy_above_the_lowest_ev": 0.000}
{"conformer": "2", "shape": "C1-C2-O4-B5 115°; C2-O4-B5-O6 0°; O4-B5-O6-H31 176°; O4-B5-C7-C8 -7°; N10-C11-O12-C13 180°; hydrogen bond O6-H···N23 2.28 Å", "energy_above_the_lowest_ev": 0.019}
{"conformer": "3", "shape": "C1-C2-O4-B5 -105°; C2-O4-B5-O6 -1°; O4-B5-O6-H31 -179°; O4-B5-C7-C8 -2°; N10-C11-O12-C13 1°; hydrogen bond O6-H···N23 2.23 Å", "energy_above_the_lowest_ev": 0.065}
{"conformer": "4", "shape": "C1-C2-O4-B5 -155°; C2-O4-B5-O6 1°; O4-B5-O6-H31 -1°; O4-B5-C7-C8 -177°; N10-C11-O12-C13 3°", "energy_above_the_lowest_ev": 0.273}
{"conformer": "5", "shape": "C1-C2-O4-B5 -132°; C2-O4-B5-O6 169°; O4-B5-O6-H31 -177°; O4-B5-C7-C8 -24°; N10-C11-O12-C13 -171°; hydrogen bond O6-H···N23 2.23 Å", "energy_above_the_lowest_ev": 0.313}